## Calculated deprotonation enthalpies of COC(=O)OCB(O)O (isolated molecules, 298.15 K, ±2 kJ/mol)

ion formed         atom  deprotonation enthalpy (kJ/mol)
COC(=O)OCB([O-])O  O     1486.9